# Geometry and vibrations, computed (gas phase, Å, at the energy minimum)

## CC(C)[C@@H]1CCC[C@H](C(C)C)C1, C12H24

Frequencies (harmonic, cm-1): 41, 49, 118, 118, 126, 227, 228, 245, 246, 253, 257, 286, 297, 330, 359, 420, 422, 466, 466, 491, 557, 581, 791, 808, 856, 863, 886, 911, 926, 932, 943, 952, 972, 973, 1003, 1034, 1045, 1056, 1088, 1095, 1113, 1124, 1153, 1192, 1204, 1211, 1221, 1239, 1274, 1294, 1306, 1316, 1331, 1345, 1357, 1368, 1368, 1380, 1397, 1398, 1401, 1406, 1408, 1411, 1422, 1425, 1486, 1487, 1493, 1494, 1495, 1504, 1504, 1507, 1514, 1514, 1516, 1519, 2975, 2980, 3006, 3007, 3015, 3016, 3018, 3024, 3029, 3029, 3035, 3036, 3061, 3063, 3074, 3079, 3102, 3104, 3105, 3106, 3106, 3107, 3115, 3116
Zero-point energy: 892 kJ/mol
Entropy at 298.15 K (vibrations below 60 cm^-1 counted as 60): 480.0 J/(mol K)
Rotational constants (GHz): 1.194, 0.602, 0.486

36
CC(C)[C@@H]1CCC[C@H](C(C)C)C1
C -1.219 2.074 2.001
C 0.221 1.571 2.053
C 0.389 0.591 3.210
C 0.714 0.971 0.726
C 0.850 2.021 -0.374
C 1.443 1.420 -1.644
C 0.612 0.236 -2.126
C 0.473 -0.825 -1.036
C -0.267 -2.079 -1.528
C -0.123 -3.239 -0.548
C -1.742 -1.838 -1.837
C -0.135 -0.197 0.220
H -1.480 2.564 2.939
H -1.374 2.794 1.198
H -1.917 1.250 1.856
H 0.866 2.433 2.255
H -0.281 -0.262 3.104
H 0.158 1.072 4.160
H 1.411 0.212 3.261
H 1.721 0.579 0.920
H 1.469 2.850 -0.020
H -0.135 2.436 -0.607
H 1.511 2.178 -2.426
H 2.464 1.083 -1.439
H 1.063 -0.207 -3.018
H -0.380 0.595 -2.415
H 1.490 -1.150 -0.775
H 0.223 -2.374 -2.462
H -0.652 -3.036 0.384
H 0.924 -3.426 -0.307
H -0.543 -4.153 -0.968
H -1.886 -1.028 -2.551
H -2.189 -2.737 -2.261
H -2.297 -1.593 -0.931
H -0.241 -0.951 1.002
H -1.140 0.166 -0.015

## OCC#CCCO, C5H8O2

Frequencies (harmonic, cm-1): 24, 68, 127, 156, 252, 297, 341, 380, 408, 502, 576, 736, 869, 937, 992, 1058, 1075, 1100, 1161, 1213, 1226, 1248, 1361, 1364, 1390, 1424, 1431, 1472, 1510, 1518, 2306, 3027, 3034, 3051, 3099, 3111, 3116, 3805, 3843
Zero-point energy: 327 kJ/mol
Entropy at 298.15 K (vibrations below 60 cm^-1 counted as 60): 380.5 J/(mol K)
Rotational constants (GHz): 5.529, 1.146, 0.999

15
OCC#CCCO
O 2.658 -1.114 1.374
C 2.057 -1.572 0.175
C 0.736 -0.983 -0.060
C -0.371 -0.525 -0.215
C -1.664 0.132 -0.397
C -1.482 1.634 -0.605
O -0.837 2.246 0.491
H 2.036 -1.262 2.089
H 1.970 -2.661 0.170
H 2.737 -1.291 -0.625
H -2.287 -0.037 0.481
H -2.178 -0.297 -1.259
H -2.456 2.111 -0.690
H -0.930 1.809 -1.533
H 0.013 1.812 0.605

## C#Cc1cccc(CC2CCC2)c1, C13H14

Frequencies (harmonic, cm-1): 23, 50, 80, 133, 137, 161, 220, 294, 335, 363, 402, 464, 469, 533, 563, 599, 620, 654, 658, 708, 735, 767, 790, 816, 882, 910, 914, 928, 930, 939, 968, 986, 995, 1016, 1059, 1097, 1122, 1135, 1173, 1186, 1199, 1214, 1256, 1259, 1266, 1266, 1278, 1292, 1315, 1336, 1343, 1388, 1462, 1482, 1489, 1493, 1517, 1519, 1627, 1650, 2164, 3027, 3041, 3050, 3054, 3068, 3076, 3113, 3118, 3132, 3171, 3184, 3193, 3209, 3464
Zero-point energy: 601 kJ/mol
Entropy at 298.15 K (vibrations below 60 cm^-1 counted as 60): 452.2 J/(mol K)
Rotational constants (GHz): 1.479, 0.434, 0.365

27
C#Cc1cccc(CC2CCC2)c1
C -0.317 1.421 -4.693
C -0.492 1.501 -3.501
C -0.701 1.601 -2.089
C -1.799 2.305 -1.588
C -1.985 2.403 -0.216
C -1.086 1.803 0.658
C 0.016 1.095 0.176
C 0.948 0.394 1.125
C 0.422 -0.979 1.511
C 0.385 -2.091 0.439
C 0.780 -3.097 1.543
C 1.309 -1.906 2.371
C 0.198 1.002 -1.200
H -0.164 1.354 -5.741
H -2.491 2.770 -2.275
H -2.831 2.951 0.173
H -1.237 1.887 1.727
H 1.082 0.998 2.025
H 1.931 0.279 0.663
H -0.565 -0.880 1.969
H -0.543 -2.253 -0.104
H 1.197 -1.959 -0.278
H -0.100 -3.539 2.006
H 1.480 -3.888 1.283
H 1.150 -1.913 3.447
H 2.365 -1.723 2.166
H 1.049 0.464 -1.598

## COC(=O)Nc1ccsc1, C6H7NO2S

Frequencies (harmonic, cm-1): 55, 64, 127, 130, 163, 284, 290, 346, 380, 462, 475, 614, 631, 685, 723, 738, 781, 796, 862, 880, 895, 973, 987, 1098, 1109, 1190, 1203, 1224, 1240, 1285, 1410, 1463, 1480, 1497, 1512, 1584, 1610, 1798, 3067, 3150, 3180, 3208, 3259, 3290, 3660
Zero-point energy: 334 kJ/mol
Entropy at 298.15 K (vibrations below 60 cm^-1 counted as 60): 411.2 J/(mol K)
Rotational constants (GHz): 4.029, 0.550, 0.485

17
COC(=O)Nc1ccsc1
C 0.596 -3.088 -1.564
O 0.558 -2.251 -0.407
C 0.154 -0.989 -0.662
O -0.153 -0.575 -1.753
N 0.150 -0.276 0.496
C -0.199 1.073 0.614
C -0.155 1.720 1.883
C -0.527 3.030 1.804
S -0.926 3.477 0.206
C -0.601 1.907 -0.394
H 1.283 -2.685 -2.302
H 0.940 -4.053 -1.210
H -0.394 -3.172 -2.005
H 0.436 -0.764 1.325
H 0.138 1.231 2.800
H -0.582 3.748 2.604
H -0.718 1.667 -1.434

## C=CCC(=C=O)CCl, C6H7ClO

Frequencies (harmonic, cm-1): 42, 68, 88, 154, 165, 238, 341, 414, 444, 536, 625, 679, 708, 800, 899, 933, 947, 956, 1020, 1116, 1174, 1237, 1262, 1292, 1310, 1327, 1438, 1454, 1483, 1486, 1690, 2182, 3041, 3092, 3093, 3142, 3156, 3163, 3238
Zero-point energy: 302 kJ/mol
Entropy at 298.15 K (vibrations below 60 cm^-1 counted as 60): 397.7 J/(mol K)
Rotational constants (GHz): 1.595, 1.392, 0.809

15
C=CCC(=C=O)CCl
C 1.284 1.921 0.443
C 0.970 1.046 -0.511
C 0.886 -0.434 -0.283
C -0.549 -0.914 -0.345
C -0.925 -1.799 -1.245
O -1.254 -2.566 -2.055
C -1.535 -0.430 0.654
Cl -1.170 -1.056 2.311
H 1.318 2.983 0.245
H 1.521 1.590 1.446
H 0.725 1.396 -1.507
H 1.291 -0.679 0.701
H 1.481 -0.967 -1.025
H -2.549 -0.743 0.426
H -1.494 0.651 0.746